Computed effects of one substituent (isolated molecules, 298.15 K, ±2 kJ/mol)

**Bond dissociation enthalpy**

| substituent | molecule | product | bond dissociation enthalpy (kJ/mol) |
| --- | --- | --- | --- |
| methoxy | COc1cccc(NC(=O)CC#N)c1 | COc1cccc([NH])c1 + N#CC[C]=O | 366 |
| ethyl | CCc1cccc(NC(=O)CC#N)c1 | CCc1cccc([NH])c1 + N#CC[C]=O | 366 |
| bromo | N#CCC(=O)Nc1cccc(Br)c1 | N#CC[C]=O + [NH]c1cccc(Br)c1 | 366 |
| tert-butyl | CC(C)(C)c1cccc(NC(=O)CC#N)c1 | CC(C)(C)c1cccc([NH])c1 + N#CC[C]=O | 366 |
| ethynyl | C#Cc1cccc(NC(=O)CC#N)c1 | C#Cc1cccc([NH])c1 + N#CC[C]=O | 366 |
| cyclopropyl | N#CCC(=O)Nc1cccc(C2CC2)c1 | N#CC[C]=O + [NH]c1cccc(C2CC2)c1 | 367 |
| nitro | N#CCC(=O)Nc1cccc([N+](=O)[O-])c1 | N#CC[C]=O + [NH]c1cccc([N+](=O)[O-])c1 | 368 |
| acetamido | CC(=O)Nc1cccc(NC(=O)CC#N)c1 | CC(=O)Nc1cccc([NH])c1 + N#CC[C]=O | 368 |

**Condensation of the acid with methylamine with CN**

| substituent | molecule | product | reaction enthalpy (kJ/mol) |
| --- | --- | --- | --- |
| cyanomethyl | CSC(NCC#N)C(=O)O | CNC(=O)C(NCC#N)SC + O | -52 |
| 4-(trifluoromethyl)phenyl | CSC(Nc1ccc(C(F)(F)F)cc1)C(=O)O | CNC(=O)C(Nc1ccc(C(F)(F)F)cc1)SC + O | -48 |
| 2-thienyl | CSC(Nc1cccs1)C(=O)O | CNC(=O)C(Nc1cccs1)SC + O | -44 |
| aminomethyl | CSC(NCN)C(=O)O | CNC(=O)C(NCN)SC + O | -43 |
| dimethylamino | CSC(NN(C)C)C(=O)O | CNC(=O)C(NN(C)C)SC + O | -42 |
| H | CSC(N)C(=O)O | CNC(=O)C(N)SC + O | -37 |

**Deprotonation enthalpy**

| substituent | molecule | product | deprotonation enthalpy (kJ/mol) |
| --- | --- | --- | --- |
| 4-cyanophenyl | CN(C)C(=O)CCC(=O)c1ccc(C#N)cc1 | CN(C)C(=O)C[CH-]C(=O)c1ccc(C#N)cc1 | 1426 |
| acetyl | CC(=O)C(=O)CCC(=O)N(C)C | CC(=O)C(=O)[CH-]CC(=O)N(C)C | 1444 |
| H | CN(C)C(=O)CCC=O | CN(C)C(=O)C[CH-]C=O | 1479 |
| cyanomethyl | CN(C)C(=O)CCC(=O)CC#N | CN(C)C(=O)C[CH-]C(=O)CC#N | 1480 |
| methyl | CC(=O)CCC(=O)N(C)C | CC(=O)[CH-]CC(=O)N(C)C | 1492 |
| hydroxymethyl | CN(C)C(=O)CCC(=O)CO | CN(C)C(=O)C[CH-]C(=O)CO | 1499 |